Bond lengths and angles (computed, isolated molecules, atoms numbered as in the SMILES, hydrogens last)

C=CCC(=S)c1cccs1

bond,length (Å)
C1=C2,1.331
C2-C3,1.503
C3-C4,1.515
C4=S5,1.636
C4-C6,1.447
C6:C7,1.382
C7:C8,1.412
C8:C9,1.371
C9:S10,1.705
S10:C6,1.725
C1-H11,1.083
C1-H12,1.080
C2-H13,1.084
C3-H14,1.089
C3-H15,1.091
C7-H16,1.078
C8-H17,1.078
C9-H18,1.077

angle,value (degrees)
C1-C2-C3,124.3
C2-C3-C4,111.1
C3-C4-S5,120.8
C3-C4-C6,117.1
S5-C4-C6,122.1
C4-C6-C7,128.1
C4-C6-S10,120.9
C7-C6-S10,110.9
C6-C7-C8,112.9
C7-C8-C9,111.9
C8-C9-S10,112.6
C9-S10-C6,91.7

C=CCCC(=S)C(C)=O

bond,length (Å)
C1=C2,1.333
C2-C3,1.497
C3-C4,1.539
C4-C5,1.500
C5=S6,1.621
C5-C7,1.517
C7-C8,1.500
C7=O9,1.214
C1-H10,1.083
C1-H11,1.080
C2-H12,1.085
C3-H13,1.092
C3-H14,1.089
C4-H15,1.091
C4-H16,1.088
C8-H17,1.088
C8-H18,1.090
C8-H19,1.085

angle,value (degrees)
C1-C2-C3,124.0
C2-C3-C4,112.2
C3-C4-C5,112.1
C4-C5-S6,124.0
C4-C5-C7,115.4
S6-C5-C7,120.6
C5-C7-C8,119.1
C5-C7-O9,118.2
C8-C7-O9,122.8